## Bonds broken and formed, calculated (gas phase, 298.15 K, bond dissociation enthalpies in kJ/mol, machine-learned potential, ±2 kJ/mol)

CS(=O)(=O)CC(N)C[N+](=O)[O-] + Br (hydrogen bromide) -> CS(=O)(=O)CBr + NCC[N+](=O)[O-]
Broken: C-C in CS(=O)(=O)CC(N)C[N+](=O)[O-] 344.8, Br-H in Br (hydrogen bromide) 364.7
Formed: C-Br in CS(=O)(=O)CBr 288.4, C-H in NCC[N+](=O)[O-] 374.6
ΔH = 709.5 - 663.0 = 46.5 kJ/mol

CC(C)CNC(=O)OCCN + [H][H] (hydrogen) -> CC(C)CN + NCCOC=O
Broken: N-C in CC(C)CNC(=O)OCCN 424.4, H-H in [H][H] (hydrogen) 435.4
Formed: N-H in CC(C)CN 414.6, C-H in NCCOC=O 413.8
ΔH = 859.8 - 828.4 = 31.4 kJ/mol

CC(Br)=CC=O + Br (hydrogen bromide) -> CBr (bromomethane) + O=CC=CBr
Broken: C-C in CC(Br)=CC=O 421.1, Br-H in Br (hydrogen bromide) 364.7
Formed: C-Br in CBr (bromomethane) 293.5, C-H in O=CC=CBr 452.5
ΔH = 785.8 - 746.0 = 39.8 kJ/mol

CC(=O)N(C)CC(C)C + O (water) -> CC(C)CO + CNC(C)=O (N-methylacetamide)
Broken: C-N in CC(=O)N(C)CC(C)C 377.4, O-H in O (water) 496.4
Formed: C-O in CC(C)CO 394.9, N-H in CNC(C)=O (N-methylacetamide) 447.2
ΔH = 873.8 - 842.1 = 31.7 kJ/mol

O=CC1CC(=O)N(C2CC2)C1 + CCl (chloromethane) -> CC1CC(=O)N(C2CC2)C1 + O=CCl
Broken: C-C in O=CC1CC(=O)N(C2CC2)C1 340.5, C-Cl in CCl (chloromethane) 349.7
Formed: C-C in CC1CC(=O)N(C2CC2)C1 369.5, C-Cl in O=CCl 347.1
ΔH = 690.2 - 716.6 = -26.4 kJ/mol

NC(=O)CNS(=O)(=O)CCl + Br (hydrogen bromide) -> O=S(=O)(CCl)NCBr + NC=O (formamide)
Broken: C-C in NC(=O)CNS(=O)(=O)CCl 348.2, Br-H in Br (hydrogen bromide) 364.7
Formed: C-Br in O=S(=O)(CCl)NCBr 279.5, C-H in NC=O (formamide) 392.6
ΔH = 712.9 - 672.1 = 40.8 kJ/mol